Binding of pairs of molecules (computed, isolated molecules, best geometry found, against the relaxed molecules far apart, from a machine-learned potential, ±0.1 kcal/mol):

pair                        energy gained on contact (kcal/mol)
C=NCC(F)F with CC (ethane)  2.1